# Heats of reaction, calculated (isolated molecules, 298.15 K, ±3 kJ/mol)

{"reaction": "NNc1cnsn1 + chlorine (ClCl) = NNc1nsnc1Cl + hydrogen chloride (Cl)", "reaction_enthalpy_kj_per_mol": -120.5}
{"reaction": "NNc1cnsn1 + nitric acid (O[N+](=O)[O-]) = NNc1nsnc1[N+](=O)[O-] + water (O)", "reaction_enthalpy_kj_per_mol": -109.7}
{"reaction": "NNc1cocn1 + chlorine (ClCl) = NNc1coc(Cl)n1 + hydrogen chloride (Cl)", "reaction_enthalpy_kj_per_mol": -108.5}
{"reaction": "NNc1cocn1 + nitric acid (O[N+](=O)[O-]) = NNc1ncoc1[N+](=O)[O-] + water (O)", "reaction_enthalpy_kj_per_mol": -117.5}
{"reaction": "NNc1conn1 + chlorine (ClCl) = NNc1nnoc1Cl + hydrogen chloride (Cl)", "reaction_enthalpy_kj_per_mol": -99.0}
{"reaction": "NNc1conn1 + nitric acid (O[N+](=O)[O-]) = NNc1nnoc1[N+](=O)[O-] + water (O)", "reaction_enthalpy_kj_per_mol": -92.6}
{"reaction": "NNc1csc(Cl)c1 + chlorine (ClCl) = NNc1csc(Cl)c1Cl + hydrogen chloride (Cl)", "reaction_enthalpy_kj_per_mol": -116.3}
{"reaction": "NNc1csc(Cl)c1 + nitric acid (O[N+](=O)[O-]) = NNc1csc(Cl)c1[N+](=O)[O-] + water (O)", "reaction_enthalpy_kj_per_mol": -107.4}
{"reaction": "NNc1nc(Cl)co1 + chlorine (ClCl) = NNc1nc(Cl)c(Cl)o1 + hydrogen chloride (Cl)", "reaction_enthalpy_kj_per_mol": -102.9}
{"reaction": "NNc1nc(Cl)co1 + nitric acid (O[N+](=O)[O-]) = NNc1nc(Cl)c([N+](=O)[O-])o1 + water (O)", "reaction_enthalpy_kj_per_mol": -92.3}
{"reaction": "NNc1nc[nH]c1N + chlorine (ClCl) = NNc1nc(Cl)[nH]c1N + hydrogen chloride (Cl)", "reaction_enthalpy_kj_per_mol": -115.4}
{"reaction": "NNc1nc[nH]c1N + nitric acid (O[N+](=O)[O-]) = NNc1nc([N+](=O)[O-])[nH]c1N + water (O)", "reaction_enthalpy_kj_per_mol": -120.9}